**Proton affinities of COc1nc(CN)n[nH]1 (computed, isolated molecules, 298.15 K, ±2 kJ/mol)**

| ion formed | atom | proton affinity (kJ/mol) |
| --- | --- | --- |
| COc1[nH]nc(CN)[nH+]1 | N | 935 |
| COc1nc(C[NH3+])n[nH]1 | N | 934 |
| COc1nc(CN)[nH+][nH]1 | N | 924 |
| C[OH+]c1nc(CN)n[nH]1 | O | 702 |